Computed conformers of O=C(O)[C@H]1CCN[C@@H]2CSCN[C@@H]21 (isolated molecules, atoms numbered as in the SMILES, hydrogens last, ±0.1 kcal/mol)

{"conformer": "1", "shape": "O1-C2-O3-H14 -178°; O1-C2-C4-C5 26°; C2 on C4 equatorial; C9 on C8 axial; N12 on C13 equatorial; N7 on C8 equatorial; C4 on C13 axial; hydrogen bond O3-H···N12 1.73 Å", "delta_e_kcal_per_mol": 0.00}
{"conformer": "2", "shape": "O1-C2-O3-H14 -2°; O1-C2-C4-C5 -55°; C2 on C4 equatorial; C9 on C8 axial; N12 on C13 equatorial; N7 on C8 equatorial; C4 on C13 axial", "delta_e_kcal_per_mol": 0.82}
{"conformer": "3", "shape": "O1-C2-O3-H14 -175°; O1-C2-C4-C5 10°; hydrogen bond O3-H···N12 1.82 Å", "delta_e_kcal_per_mol": 4.36}
{"conformer": "4", "shape": "O1-C2-O3-H14 -176°; O1-C2-C4-C5 12°; hydrogen bond O3-H···N12 1.83 Å", "delta_e_kcal_per_mol": 5.78}